## Computed electron affinities of radicals (isolated molecules, 298.15 K, from a machine-learned potential, ±0.02 eV)

{"radical": "COC(=O)c1ccncc1[NH]", "anion": "COC(=O)c1ccncc1[NH-]", "electron_affinity_ev": 2.424}
{"radical": "COC(=O)c1ccncc1[N]C(C)=O", "anion": "COC(=O)c1ccncc1[N-]C(C)=O", "electron_affinity_ev": 3.122}
{"radical": "[CH2]C(=O)Nc1cnccc1C(=O)OC", "anion": "[CH2-]C(=O)Nc1cnccc1C(=O)OC", "electron_affinity_ev": 2.171}
{"radical": "COC(=O)c1ccncc1[O]", "anion": "COC(=O)c1ccncc1[O-]", "electron_affinity_ev": 3.000}
{"radical": "[CH2]C(=O)Oc1cnccc1C(=O)OC", "anion": "[CH2-]C(=O)Oc1cnccc1C(=O)OC", "electron_affinity_ev": 2.545}
{"radical": "[CH2]S(=O)(=O)c1cnccc1C(=O)OC", "anion": "[CH2-]S(=O)(=O)c1cnccc1C(=O)OC", "electron_affinity_ev": 2.633}
{"radical": "COC(=O)c1cnccc1C([O])=O", "anion": "COC(=O)c1cnccc1C(=O)[O-]", "electron_affinity_ev": 4.163}
{"radical": "[CH2]C(=O)c1ccncc1C(=O)OC", "anion": "[CH2-]C(=O)c1ccncc1C(=O)OC", "electron_affinity_ev": 2.464}